Enthalpies of isomers, computed (isolated molecules, 298.15 K, machine-learned potential, ±0.2 kcal/mol)

C6H11F2NO

isomer	enthalpy above the lowest of these (kcal/mol)
C[C@H]1C[C@@H](NO)[C@@H]1C(F)F	0.0
C[C@H]1C[C@H](NO)[C@@H]1C(F)F	1.5
C[C@H]1C[C@H](NO)[C@H]1C(F)F	2.2
C[C@H]1C[C@@H](NO)[C@H]1C(F)F	2.4

C7H14O2

isomer	enthalpy above the lowest of these (kcal/mol)
CO[C@H]1CCCC[C@@H]1O	0.0
CO[C@H]1CCCC[C@H]1O	0.8

C9H16N2O3

isomer	enthalpy above the lowest of these (kcal/mol)
CC(=O)N[C@H]1CC[C@@H](O)C[C@H]1C(N)=O	0.0
CC(=O)N[C@H]1CC[C@@H](O)C[C@@H]1C(N)=O	0.9
CC(=O)N[C@H]1CC[C@H](O)C[C@@H]1C(N)=O	1.3
CC(=O)N[C@H]1CC[C@H](O)C[C@H]1C(N)=O	3.0